## Computed vibrations of O/N=C\[C@@H]1C[C@H](Br)[C@@](Br)(/C=N/O)[C@@H]1C(F)(F)CCc1nccnn1, C13H15Br2F2N5O2 (gas phase, harmonic)

Vibrational wavenumbers, cm⁻¹: 23, 29, 49, 58, 64, 69, 85, 97, 104, 119, 138, 140, 158, 172, 190, 192, 215, 234, 241, 265, 282, 321, 324, 348, 364, 371, 381, 428, 439, 460, 490, 510, 540, 556, 573, 583, 618, 630, 646, 676, 696, 763, 772, 790, 820, 849, 864, 885, 906, 919, 926, 938, 970, 970, 986, 1004, 1018, 1036, 1043, 1047, 1076, 1077, 1084, 1091, 1109, 1143, 1162, 1177, 1196, 1209, 1225, 1247, 1257, 1278, 1297, 1304, 1311, 1317, 1326, 1334, 1340, 1358, 1366, 1386, 1411, 1418, 1428, 1456, 1478, 1482, 1496, 1497, 1575, 1600, 1690, 1707, 3056, 3069, 3071, 3079, 3096, 3114, 3121, 3135, 3143, 3157, 3177, 3183, 3209, 3698, 3844
Zero-point energy: 180.8 kcal/mol
Entropy at 298.15 K (vibrations below 60 cm^-1 counted as 60): 679.3 J/(mol K)
Rotational constants (GHz): 0.216, 0.150, 0.124